Deprotonation enthalpies (computed, gas phase, 298.15 K, ±2 kJ/mol):

**C=CC(C=O)[N+](=O)[O-]**

ion formed	atom	deprotonation enthalpy (kJ/mol)
C=C[C-](C=O)[N+](=O)[O-]	C	1336.5

**C=CC(C=O)[Si](C)(C)C**

ion formed	atom	deprotonation enthalpy (kJ/mol)
C=C[C-](C=O)[Si](C)(C)C	C	1440.0

**C=CC(C=O)c1ccc(C#N)cc1**

ion formed	atom	deprotonation enthalpy (kJ/mol)
C=C[C-](C=O)c1ccc(C#N)cc1	C	1367.5

**C=CC(C=O)c1ccc(N)cc1**

ion formed	atom	deprotonation enthalpy (kJ/mol)
C=C[C-](C=O)c1ccc(N)cc1	C	1437.1
C=CC(C=O)c1ccc([NH-])cc1	N	1504.4

**C=CC(C=O)c1ccccc1**

ion formed	atom	deprotonation enthalpy (kJ/mol)
C=C[C-](C=O)c1ccccc1	C	1423.3

**C=CC(N)C=O**

ion formed	atom	deprotonation enthalpy (kJ/mol)
C=C[C-](N)C=O	C	1440.6
C=CC([NH-])C=O	N	1573.2

**C=CC(S)C=O**

ion formed	atom	deprotonation enthalpy (kJ/mol)
C=CC([S-])C=O	S	1412.5
C=C[C-](S)C=O	C	1416.9

**C=CC([SiH3])C=O**

ion formed	atom	deprotonation enthalpy (kJ/mol)
C=C[C-]([SiH3])C=O	C	1419.8

**C=CC=CC(C=O)CC=C**

ion formed	atom	deprotonation enthalpy (kJ/mol)
C=CC=C[C-](C=O)CC=C	C	1426.5

**C=CC=CC(C=O)c1ccc(N)cc1**

ion formed	atom	deprotonation enthalpy (kJ/mol)
C=CC=C[C-](C=O)c1ccc(N)cc1	C	1427.6
C=CC=CC(C=O)c1ccc([NH-])cc1	N	1498.9

**C=CCC(C=O)C=CN(C)C**

ion formed	atom	deprotonation enthalpy (kJ/mol)
C=CC[C-](C=O)C=CN(C)C	C	1475.5

**C=CCC(C=O)C=CS(C)=O**

ion formed	atom	deprotonation enthalpy (kJ/mol)
C=CC[C-](C=O)C=CS(C)=O	C	1386.3
C=CCC(C=O)C=CS([CH2-])=O	C	1533.5